Calculated bonds broken and formed (isolated molecules, 298.15 K, bond dissociation enthalpies in kcal/mol, machine-learned potential, ±0.5 kcal/mol)

C[Si](C)(C)C=CC=CC=O + methane, C -> CC=C[Si](C)(C)C + acrolein, C=CC=O
Broken: C-C in C[Si](C)(C)C=CC=CC=O 114.4, C-H in methane, C 104.7
Formed: C-C in CC=C[Si](C)(C)C 98.2, C-H in acrolein, C=CC=O 111.9
ΔH = 219.1 - 210.1 = 9.0 kcal/mol